# Bond dissociation enthalpies (calculated, isolated molecules, 298.15 K, some bonds left out, from a machine-learned potential, ±1.9 kJ/mol)

## COC(=O)CCOO

bond	radicals formed	bond dissociation enthalpy (kJ/mol)
C-O	C[O] + O=[C]CCOO	423
C-H	[CH2]OC(=O)CCOO + [H]	419
C-H	COC(=O)[CH]COO + [H]	397
C-C	CO[C]=O + [CH2]COO	397
C-O	[CH3] + [O]C(=O)CCOO	370
O-H	COC(=O)CCO[O] + [H]	361
C-O	[CH2]CC(=O)OC + [O]O	295
O-O	COC(=O)CC[O] + [OH]	188

## COCCCOO

bond	radicals formed	bond dissociation enthalpy (kJ/mol)
C-H	COC[CH]COO + [H]	417
C-H	[CH2]OCCCOO + [H]	407
C-H	CO[CH]CCOO + [H]	402
C-C	[CH2]OC + [CH2]COO	376
C-O	C[O] + [CH2]CCOO	369
O-H	COCCCO[O] + [H]	363
C-O	[CH3] + [O]CCCOO	354
C-O	[CH2]CCOC + [O]O	304
O-O	COCCC[O] + [OH]	191

## CSC(C)OO

bond	radicals formed	bond dissociation enthalpy (kJ/mol)
C-H	[CH2]C(OO)SC + [H]	426
C-H	[CH2]SC(C)OO + [H]	397
O-H	CSC(C)O[O] + [H]	364
C-S	[CH3] + CC([S])OO	312
C-O	C[CH]SC + [O]O	279
O-O	CSC(C)[O] + [OH]	177

## Cc1ccc(C(C)OO)cc1

bond	radicals formed	bond dissociation enthalpy (kJ/mol)
C-H	Cc1c[c]c(C(C)OO)cc1 + [H]	472
C-H	Cc1[c]cc(C(C)OO)cc1 + [H]	471
C-C	[CH3] + CC(OO)c1cc[c]cc1	433
C-H	[CH2]C(OO)c1ccc(C)cc1 + [H]	431
C-H	[CH2]c1ccc(C(C)OO)cc1 + [H]	375
O-H	Cc1ccc(C(C)O[O])cc1 + [H]	362
C-O	C[CH]c1ccc(C)cc1 + [O]O	252
O-O	Cc1ccc(C(C)[O])cc1 + [OH]	193